## Electron affinities of radicals (computed, gas phase, 298.15 K, ±0.02 eV)

radical: anion; electron affinity (eV)
CC(=O)Oc1cc(-c2ccccc2)oc1C[NH]: CC(=O)Oc1cc(-c2ccccc2)oc1C[NH-]; 1.217
CC(C)(C)C1C[C](F)C(=O)O1: CC(C)(C)C1C[C-](F)C(=O)O1; 1.741
[CH2]C(=O)OC(C=C)NC=C: C=CNC(C=C)OC([CH2-])=O; 2.079
CC(=O)Oc1cccc(S(=O)(=O)N[CH]C#N)c1: CC(=O)Oc1cccc(S(=O)(=O)N[CH-]C#N)c1; 2.132
CP(C)CC(=O)SC[CH]C(=O)O: CP(C)CC(=O)SC[CH-]C(=O)O; 2.227
CP(C)[CH]C(=O)SCCC(=O)O: CP(C)[CH-]C(=O)SCCC(=O)O; 2.444
[CH2]C(=O)Oc1cc(-c2ccccc2)oc1CN: [CH2-]C(=O)Oc1cc(-c2ccccc2)oc1CN; 2.445
[CH2]S(=O)(=O)c1ccc(C2CC2)nc1: [CH2-]S(=O)(=O)c1ccc(C2CC2)nc1; 2.494
[O]N=C(CC(F)F)c1ccncc1: [O-]N=C(CC(F)F)c1ccncc1; 2.658
[CH2]C(=O)Oc1cccc(S(=O)(=O)NCC#N)c1: [CH2-]C(=O)Oc1cccc(S(=O)(=O)NCC#N)c1; 2.714
Fc1cnnc([S])c1: Fc1cnnc([S-])c1; 3.123
CP(C)CC(=O)SCCC([O])=O: CP(C)CC(=O)SCCC(=O)[O-]; 3.803
CC(=O)Oc1cccc(S(=O)(=O)[N]CC#N)c1: CC(=O)Oc1cccc(S(=O)(=O)[N-]CC#N)c1; 3.902